Bonds broken and formed, computed (gas phase, 298.15 K, bond dissociation enthalpies in kcal/mol, ±0.6 kcal/mol)

Cc1cc(OC(F)(F)F)c(S)o1 + ClCl (chlorine) -> Cc1oc(S)c(OC(F)(F)F)c1Cl + Cl (hydrogen chloride); broken C-H in Cc1cc(OC(F)(F)F)c(S)o1 121.3, Cl-Cl in ClCl (chlorine) 57.8; formed C-Cl in Cc1oc(S)c(OC(F)(F)F)c1Cl 101.2, H-Cl in Cl (hydrogen chloride) 103.0; ΔH 179.1 - 204.2 = -25.1 kcal/mol

NC(=O)COC(=O)C(O)O + CCl (chloromethane) -> CNC(=O)COC(=O)C(O)O + Cl (hydrogen chloride); broken N-H in NC(=O)COC(=O)C(O)O 115.6, C-Cl in CCl (chloromethane) 83.6; formed N-C in CNC(=O)COC(=O)C(O)O 96.7, H-Cl in Cl (hydrogen chloride) 103.0; ΔH 199.2 - 199.7 = -0.5 kcal/mol